Bond strengths (calculated, gas phase, 298.15 K, machine-learned potential, ±0.02 eV):

**COc1ccc2cccc(O)c2c1**

bond	radicals formed	bond dissociation enthalpy (eV)
C-O	[CH3] (methyl radical) + [O]c1ccc2cccc(O)c2c1	2.727
O-H	COc1ccc2cccc([O])c2c1 + [H] (hydrogen atom)	3.494
C-H	[CH2]Oc1ccc2cccc(O)c2c1 + [H] (hydrogen atom)	4.249
C-O	C[O] (methoxy radical) + Oc1cccc2cc[c]cc12	4.463
C-O	COc1ccc2ccc[c]c2c1 + [OH] (hydroxyl radical)	4.858
C-H	COc1ccc2c[c]cc(O)c2c1 + [H] (hydrogen atom)	4.900
C-H	COc1[c]c2c(O)cccc2cc1 + [H] (hydrogen atom)	4.903
C-H	COc1c[c]c2cccc(O)c2c1 + [H] (hydrogen atom)	4.910
C-H	COc1ccc2cc[c]c(O)c2c1 + [H] (hydrogen atom)	4.920
C-H	COc1ccc2[c]ccc(O)c2c1 + [H] (hydrogen atom)	4.938
C-H	COc1[c]cc2cccc(O)c2c1 + [H] (hydrogen atom)	4.953

**COc1ccc2cccc(OC)c2c1**

bond	radicals formed	bond dissociation enthalpy (eV)
C-O	COc1ccc2cccc([O])c2c1 + [CH3] (methyl radical)	2.526
C-O	[CH3] (methyl radical) + COc1cccc2ccc([O])cc12	2.713
C-H	[CH2]Oc1cccc2ccc(OC)cc12 + [H] (hydrogen atom)	4.239
C-H	[CH2]Oc1ccc2cccc(OC)c2c1 + [H] (hydrogen atom)	4.244
C-O	COc1ccc2ccc[c]c2c1 + C[O] (methoxy radical)	4.450
C-O	C[O] (methoxy radical) + COc1cccc2cc[c]cc12	4.456
C-H	COc1ccc2c[c]cc(OC)c2c1 + [H] (hydrogen atom)	4.887
C-H	COc1ccc2cc[c]c(OC)c2c1 + [H] (hydrogen atom)	4.888
C-H	COc1c[c]c2cccc(OC)c2c1 + [H] (hydrogen atom)	4.908
C-H	COc1ccc2[c]ccc(OC)c2c1 + [H] (hydrogen atom)	4.937
C-H	COc1[c]c2c(OC)cccc2cc1 + [H] (hydrogen atom)	4.947
C-H	COc1[c]cc2cccc(OC)c2c1 + [H] (hydrogen atom)	4.948